Conformers (calculated, isolated molecules, atoms numbered as in the SMILES, hydrogens last, ±0.4 kJ/mol)

CS(=O)(=O)COC(=O)NCCl:

conformer: shape | energy above the lowest (kJ/mol)
1: C1-S2-C5-O6 67°; S2-C5-O6-C7 -96°; C5-O6-C7-O8 -2°; O6-C7-N9-C10 -166°; C7-N9-C10-Cl11 80° | 0.0
2: C1-S2-C5-O6 61°; S2-C5-O6-C7 -104°; C5-O6-C7-O8 -4°; O6-C7-N9-C10 -22°; C7-N9-C10-Cl11 -75° | 5.5
3: C1-S2-C5-O6 101°; S2-C5-O6-C7 -80°; C5-O6-C7-O8 -5°; O6-C7-N9-C10 8°; C7-N9-C10-Cl11 81° | 6.5
4: C1-S2-C5-O6 -59°; S2-C5-O6-C7 -97°; C5-O6-C7-O8 -10°; O6-C7-N9-C10 -14°; C7-N9-C10-Cl11 -74° | 8.6
5: C1-S2-C5-O6 -66°; S2-C5-O6-C7 -104°; C5-O6-C7-O8 -8°; O6-C7-N9-C10 12°; C7-N9-C10-Cl11 77° | 11.4

C#CCOC(=O)NCNC(C)=O:

1: C2-C3-O4-C5 -82°; C3-O4-C5-O6 -4°; O4-C5-N7-C8 -169°; C5-N7-C8-N9 69°; N7-C8-N9-C10 70° | 0.0
2: C2-C3-O4-C5 -178°; C3-O4-C5-O6 1°; O4-C5-N7-C8 -168°; C5-N7-C8-N9 70°; N7-C8-N9-C10 69° | 1.0
3: C2-C3-O4-C5 -83°; C3-O4-C5-O6 -5°; O4-C5-N7-C8 168°; C5-N7-C8-N9 -69°; N7-C8-N9-C10 -70° | 1.1
4: C2-C3-O4-C5 -172°; C3-O4-C5-O6 2°; O4-C5-N7-C8 -13°; C5-N7-C8-N9 -68°; N7-C8-N9-C10 -72° | 8.1
5: C2-C3-O4-C5 -180°; C3-O4-C5-O6 2°; O4-C5-N7-C8 -13°; C5-N7-C8-N9 -72°; N7-C8-N9-C10 -68° | 8.1

Cc1cc(C(F)F)ccc1[C@H](C)c1cccnn1:

1: C3-C4-C5-F6 38°; C9-C10-C11-C12 18°; C10-C11-C13-C14 45° | 0.0
2: C3-C4-C5-F6 -147°; C9-C10-C11-C12 82°; C10-C11-C13-C14 -75° | 3.3
3: C3-C4-C5-F6 133°; C9-C10-C11-C12 78°; C10-C11-C13-C14 -74° | 4.0
4: C3-C4-C5-F6 33°; C9-C10-C11-C12 -101°; C10-C11-C13-C14 -53° | 5.7

C/N=C(/CC(C)=O)CC(=O)O:

1: N2-C3-C4-C5 111°; C3-C4-C5-C6 -173°; N2-C3-C8-C9 -56°; C3-C8-C9-O10 126°; C8-C9-O11-H22 -2°; hydrogen bond O11-H···O7 1.77 Å | 0.0
2: N2-C3-C4-C5 119°; C3-C4-C5-C6 -90°; N2-C3-C8-C9 -83°; C3-C8-C9-O10 3°; C8-C9-O11-H22 179° | 2.5
3: N2-C3-C4-C5 -100°; C3-C4-C5-C6 95°; N2-C3-C8-C9 -101°; C3-C8-C9-O10 -9°; C8-C9-O11-H22 178° | 5.3
4: N2-C3-C4-C5 -112°; C3-C4-C5-C6 169°; N2-C3-C8-C9 -104°; C3-C8-C9-O10 -17°; C8-C9-O11-H22 178° | 5.5
5: N2-C3-C4-C5 -111°; C3-C4-C5-C6 172°; N2-C3-C8-C9 -88°; C3-C8-C9-O10 110°; C8-C9-O11-H22 179° | 5.8